Effects of one substituent (computed, isolated molecules, 298.15 K, ±0.6 kcal/mol)

Bond dissociation enthalpy:

| substituent | molecule | product | bond dissociation enthalpy (kcal/mol) |
| --- | --- | --- | --- |
| 4-(trifluoromethyl)phenyl | C=CCCC(O)c1ccc(C(F)(F)F)cc1 | [CH2]CC=C + O[CH]c1ccc(C(F)(F)F)cc1 | 75.3 |
| H | C=CCCCO | [CH2]CC=C + [CH2]O | 87.0 |
| 4-aminophenyl | C=CCCC(O)c1ccc(N)cc1 | [CH2]CC=C + Nc1ccc([CH]O)cc1 | 76.5 |
| amino | C=CCCC(N)O | [CH2]CC=C + N[CH]O | 87.2 |
| propargyl | C#CCC(O)CCC=C | C#CC[CH]O + [CH2]CC=C | 88.2 |

Deprotonation enthalpy:

| substituent | molecule | product | deprotonation enthalpy (kcal/mol) |
| --- | --- | --- | --- |
| nitro | O=[N+]([O-])CCC(Cl)[N+](=O)[O-] | O=[N+]([O-])CC[C-](Cl)[N+](=O)[O-] | 335.3 |
| H | CCC(Cl)[N+](=O)[O-] | CC[C-](Cl)[N+](=O)[O-] | 348.8 |
| 4-(trifluoromethyl)phenyl | O=[N+]([O-])C(Cl)CCc1ccc(C(F)(F)F)cc1 | O=[N+]([O-])[C-](Cl)CCc1ccc(C(F)(F)F)cc1 | 340.2 |
| cyano | N#CCCC(Cl)[N+](=O)[O-] | N#CCC[C-](Cl)[N+](=O)[O-] | 336.2 |
| phenoxy | O=[N+]([O-])C(Cl)CCOc1ccccc1 | O=[N+]([O-])[C-](Cl)CCOc1ccccc1 | 340.1 |

Proton affinity:

| substituent | molecule | product | proton affinity (kcal/mol) |
| --- | --- | --- | --- |
| benzyl | O=Cc1cc(Cc2ccccc2)[nH]n1 | O=Cc1cc(Cc2ccccc2)[nH][nH+]1 | 216.3 |
| isopropyl | CC(C)c1cc(C=O)n[nH]1 | CC(C)c1cc(C=O)[nH+][nH]1 | 213.8 |
| nitro | O=Cc1cc([N+](=O)[O-])[nH]n1 | O=Cc1cc([N+](=O)[O-])[nH][nH+]1 | 192.0 |
| ethynyl | C#Cc1cc(C=O)n[nH]1 | C#Cc1cc(C=O)[nH+][nH]1 | 205.9 |
| acetoxy | CC(=O)Oc1cc(C=O)n[nH]1 | CC(=O)Oc1cc(C=O)[nH+][nH]1 | 212.6 |